Conformers (computed, isolated molecules, atoms numbered as in the SMILES, hydrogens last, machine-learned potential, ±0.4 kJ/mol):

CSc1cccc(/C=C\CC(C)=O)c1:

| conformer | shape | relative energy (kJ/mol) |
| --- | --- | --- |
| 1 | C1-S2-C3-C4 179°; C6-C7-C8-C9 143°; C8-C9-C10-C11 104°; C9-C10-C11-C12 70° | 0.0 |
| 2 | C1-S2-C3-C4 -179°; C6-C7-C8-C9 136°; C8-C9-C10-C11 102°; C9-C10-C11-C12 163° | 2.6 |
| 3 | C1-S2-C3-C4 177°; C6-C7-C8-C9 132°; C8-C9-C10-C11 103°; C9-C10-C11-C12 161° | 2.7 |
| 4 | C1-S2-C3-C4 3°; C6-C7-C8-C9 51°; C8-C9-C10-C11 113°; C9-C10-C11-C12 -85° | 8.2 |

CSc1cccc(/C=C/Cc2ccccc2)c1:

| conformer | shape | relative energy (kJ/mol) |
| --- | --- | --- |
| 1 | C1-S2-C3-C4 -178°; C6-C7-C8-C9 14°; C8-C9-C10-C11 -1°; C9-C10-C11-C12 90° | 0.0 |
| 2 | C1-S2-C3-C4 1°; C6-C7-C8-C9 -10°; C8-C9-C10-C11 119°; C9-C10-C11-C12 -61° | 0.5 |
| 3 | C1-S2-C3-C4 177°; C6-C7-C8-C9 -18°; C8-C9-C10-C11 -119°; C9-C10-C11-C12 59° | 0.8 |
| 4 | C1-S2-C3-C4 118°; C6-C7-C8-C9 159°; C8-C9-C10-C11 -3°; C9-C10-C11-C12 -90° | 4.6 |
| 5 | C1-S2-C3-C4 126°; C6-C7-C8-C9 -178°; C8-C9-C10-C11 119°; C9-C10-C11-C12 105° | 5.1 |

CSc1cccc(/C=C\Cc2ccccc2)c1:

| conformer | shape | relative energy (kJ/mol) |
| --- | --- | --- |
| 1 | C1-S2-C3-C4 180°; C6-C7-C8-C9 144°; C8-C9-C10-C11 100°; C9-C10-C11-C12 -12° | 0.0 |
| 2 | C1-S2-C3-C4 177°; C6-C7-C8-C9 141°; C8-C9-C10-C11 101°; C9-C10-C11-C12 175° | 0.0 |
| 3 | C1-S2-C3-C4 175°; C6-C7-C8-C9 -147°; C8-C9-C10-C11 143°; C9-C10-C11-C12 110° | 8.7 |
| 4 | C1-S2-C3-C4 -3°; C6-C7-C8-C9 54°; C8-C9-C10-C11 108°; C9-C10-C11-C12 106° | 10.7 |

CSc1cccc(/C=C/OC(C)=O)c1:

| conformer | shape | relative energy (kJ/mol) |
| --- | --- | --- |
| 1 | C1-S2-C3-C4 178°; C6-C7-C8-C9 -178°; C8-C9-O10-C11 -178°; C9-O10-C11-C12 -179° | 0.0 |
| 2 | C1-S2-C3-C4 0°; C6-C7-C8-C9 7°; C8-C9-O10-C11 180°; C9-O10-C11-C12 179° | 0.6 |
| 3 | C1-S2-C3-C4 176°; C6-C7-C8-C9 16°; C8-C9-O10-C11 -178°; C9-O10-C11-C12 179° | 1.3 |
| 4 | C1-S2-C3-C4 -126°; C6-C7-C8-C9 -14°; C8-C9-O10-C11 177°; C9-O10-C11-C12 -179° | 5.2 |
| 5 | C1-S2-C3-C4 -61°; C6-C7-C8-C9 164°; C8-C9-O10-C11 175°; C9-O10-C11-C12 178° | 5.5 |

CSc1cccc(/C=C\OC(C)=O)c1:

| conformer | shape | relative energy (kJ/mol) |
| --- | --- | --- |
| 1 | C1-S2-C3-C4 178°; C6-C7-C8-C9 179°; C8-C9-O10-C11 -180°; C9-O10-C11-C12 180° | 0.0 |
| 2 | C1-S2-C3-C4 -1°; C6-C7-C8-C9 -174°; C8-C9-O10-C11 175°; C9-O10-C11-C12 179° | 1.1 |
| 3 | C1-S2-C3-C4 -61°; C6-C7-C8-C9 -178°; C8-C9-O10-C11 180°; C9-O10-C11-C12 180° | 4.9 |
| 4 | C1-S2-C3-C4 113°; C6-C7-C8-C9 -178°; C8-C9-O10-C11 -179°; C9-O10-C11-C12 180° | 5.0 |

CSc1cccc(/C=C/Oc2ccccc2)c1:

| conformer | shape | relative energy (kJ/mol) |
| --- | --- | --- |
| 1 | C1-S2-C3-C4 -178°; C6-C7-C8-C9 165°; C8-C9-O10-C11 149°; C9-O10-C11-C12 156° | 0.0 |
| 2 | C1-S2-C3-C4 3°; C6-C7-C8-C9 22°; C8-C9-O10-C11 -150°; C9-O10-C11-C12 28° | 0.3 |
| 3 | C1-S2-C3-C4 -2°; C6-C7-C8-C9 179°; C8-C9-O10-C11 -153°; C9-O10-C11-C12 -153° | 1.1 |
| 4 | C1-S2-C3-C4 71°; C6-C7-C8-C9 21°; C8-C9-O10-C11 -151°; C9-O10-C11-C12 28° | 4.8 |
| 5 | C1-S2-C3-C4 104°; C6-C7-C8-C9 160°; C8-C9-O10-C11 -1°; C9-O10-C11-C12 -89° | 7.6 |